Bonds broken and formed (calculated, gas phase, 298.15 K, bond dissociation enthalpies in kJ/mol, from a machine-learned potential, ±2 kJ/mol)

O=C(O)OCCCO + ammonia (N) -> NCOC(=O)O + ethanol (CCO): ΔH 24.6 kJ/mol
  broken: C-C in O=C(O)OCCCO 386.3, N-H in ammonia (N) 448.6
  formed: C-N in NCOC(=O)O 384.0, C-H in ethanol (CCO) 426.3

CC(C)C1CCN(S)C1 + hydrogen chloride (Cl) -> SN1CCC(Cl)C1 + propane (CCC): ΔH 33.4 kJ/mol
  broken: C-C in CC(C)C1CCN(S)C1 358.5, Cl-H in hydrogen chloride (Cl) 431.1
  formed: C-Cl in SN1CCC(Cl)C1 344.4, C-H in propane (CCC) 411.8